# Computed electron affinities of radicals (gas phase, 298.15 K, ±2 kJ/mol)

radical: anion | electron affinity (kJ/mol)
CC(=O)[C]1CN([N+](=O)[O-])CCO1: CC(=O)[C-]1CN([N+](=O)[O-])CCO1 | 193.6
[CH2]C(=O)C1CN([N+](=O)[O-])CCO1: [CH2-]C(=O)C1CN([N+](=O)[O-])CCO1 | 227.1